## Calculated bond strengths (isolated molecules, 298.15 K, ±0.03 eV)

### O=C(NC1CCSc2[nH]ncc21)C12CCSC1CCCCOC2

| bond | radicals formed | bond dissociation enthalpy (eV) |
| --- | --- | --- |
| C-C | O=[C]NC1CCSc2[nH]ncc21 + C1CCC2SCC[C]2COC1 | 3.698 |
| C-H | O=C(N[C]1CCSc2[nH]ncc21)C12CCSC1CCCCOC2 + [H] | 3.734 |
| C-N | [NH]C(=O)C12CCSC1CCCCOC2 + [CH]1CCSc2[nH]ncc21 | 3.780 |
| C-H | O=C(NC1CCSc2[nH]ncc21)C12CCS[C]1CCCCOC2 + [H] | 3.871 |
| C-H | O=C(NC1CCSc2[nH]ncc21)C12C[CH]SC1CCCCOC2 + [H] | 4.009 |
| C-H | O=C(NC1C[CH]Sc2[nH]ncc21)C12CCSC1CCCCOC2 + [H] | 4.097 |
| C-H | O=C(NC1CCSc2[nH]ncc21)C12[CH]OCCCCC1SCC2 + [H] | 4.102 |
| C-H | O=C(NC1CCSc2[nH]ncc21)C12CCSC1[CH]CCCOC2 + [H] | 4.124 |
| C-H | O=C(NC1CCSc2[nH]ncc21)C12CCSC1CCC[CH]OC2 + [H] | 4.150 |
| C-H | O=C(NC1CCSc2[nH]ncc21)C12CCSC1CC[CH]COC2 + [H] | 4.195 |
| N-H | O=C(NC1CCSC2=C1C=N[N]2)C12CCSC1CCCCOC2 + [H] | 4.200 |
| C-H | O=C(NC1CCSc2[nH]ncc21)C12CCSC1C[CH]CCOC2 + [H] | 4.222 |
| C-H | O=C(NC1CCSc2[nH]ncc21)C12[CH]CSC1CCCCOC2 + [H] | 4.290 |
| C-N | O=[C]C12CCSC1CCCCOC2 + [NH]C1CCSc2[nH]ncc21 | 4.356 |
| C-H | O=C(NC1[CH]CSc2[nH]ncc21)C12CCSC1CCCCOC2 + [H] | 4.376 |
| N-H | O=C([N]C1CCSc2[nH]ncc21)C12CCSC1CCCCOC2 + [H] | 4.628 |
| C-H | O=C(NC1CCSc2[nH]n[c]c21)C12CCSC1CCCCOC2 + [H] | 5.068 |

### C=COC(=O)CCc1ccccc1

| bond | radicals formed | bond dissociation enthalpy (eV) |
| --- | --- | --- |
| C-C | [CH2]C(=O)OC=C + [CH2]c1ccccc1 | 3.211 |
| C-O | C=C[O] + O=[C]CCc1ccccc1 | 3.307 |
| C-H | C=COC(=O)C[CH]c1ccccc1 + [H] | 3.876 |
| C-H | C=COC(=O)[CH]Cc1ccccc1 + [H] | 4.063 |
| C-C | C=CO[C]=O + [CH2]Cc1ccccc1 | 4.102 |
| C-O | [CH]=C + [O]C(=O)CCc1ccccc1 | 4.372 |
| C-C | [CH2]CC(=O)OC=C + [c]1ccccc1 | 4.464 |
| C-H | C=COC(=O)CCc1[c]cccc1 + [H] | 4.867 |
| C-H | C=COC(=O)CCc1c[c]ccc1 + [H] | 4.879 |
| C-H | C=[C]OC(=O)CCc1ccccc1 + [H] | 4.891 |
| C-H | C=COC(=O)CCc1cc[c]cc1 + [H] | 4.894 |
| C-H | [CH]=COC(=O)CCc1ccccc1 + [H] | 4.949 |

### Fc1cccc(CCC2CC2)c1

| bond | radicals formed | bond dissociation enthalpy (eV) |
| --- | --- | --- |
| C-C | [CH2]c1cccc(F)c1 + [CH2]C1CC1 | 3.252 |
| C-H | Fc1cccc([CH]CC2CC2)c1 + [H] | 3.846 |
| C-H | Fc1cccc(C[CH]C2CC2)c1 + [H] | 4.224 |
| C-C | [CH2]Cc1cccc(F)c1 + [CH]1CC1 | 4.301 |
| C-C | Fc1c[c]ccc1 + [CH2]CC1CC1 | 4.489 |
| C-H | Fc1cccc(CC[C]2CC2)c1 + [H] | 4.609 |
| C-H | Fc1cccc(CCC2[CH]C2)c1 + [H] | 4.717 |
| C-H | Fc1c[c]cc(CCC2CC2)c1 + [H] | 4.890 |
| C-H | Fc1cc[c]c(CCC2CC2)c1 + [H] | 4.920 |
| C-H | Fc1[c]c(CCC2CC2)ccc1 + [H] | 4.996 |
| C-H | Fc1[c]ccc(CCC2CC2)c1 + [H] | 5.005 |
| C-F | [F] + [c]1cccc(CCC2CC2)c1 | 5.488 |

### CC(C)(C)C1CCN(Cc2ccccc2)C1

| bond | radicals formed | bond dissociation enthalpy (eV) |
| --- | --- | --- |
| C-N | CC(C)(C)C1CC[N]C1 + [CH2]c1ccccc1 | 2.928 |
| C-C | C[C](C)C + [CH]1CCN(Cc2ccccc2)C1 | 3.640 |
| C-H | CC(C)(C)C1CCN([CH]c2ccccc2)C1 + [H] | 3.680 |
| C-C | [CH3] + C[C](C)C1CCN(Cc2ccccc2)C1 | 3.771 |
| C-H | CC(C)(C)C1[CH]N(Cc2ccccc2)CC1 + [H] | 3.938 |
| C-H | CC(C)(C)C1C[CH]N(Cc2ccccc2)C1 + [H] | 3.971 |
| C-C | [CH2]N1CCC(C(C)(C)C)C1 + [c]1ccccc1 | 4.151 |
| C-H | CC(C)(C)[C]1CCN(Cc2ccccc2)C1 + [H] | 4.157 |
| C-H | CC(C)(C)C1[CH]CN(Cc2ccccc2)C1 + [H] | 4.231 |
| C-H | [CH2]C(C)(C)C1CCN(Cc2ccccc2)C1 + [H] | 4.402 |
| C-H | CC(C)(C)C1CCN(Cc2c[c]ccc2)C1 + [H] | 4.877 |
| C-H | CC(C)(C)C1CCN(Cc2[c]cccc2)C1 + [H] | 4.882 |
| C-H | CC(C)(C)C1CCN(Cc2cc[c]cc2)C1 + [H] | 4.888 |

### NCC1CCCCS1

| bond | radicals formed | bond dissociation enthalpy (eV) |
| --- | --- | --- |
| C-C | [CH2]N + [CH]1CCCCS1 | 3.312 |
| C-N | [NH2] + [CH2]C1CCCCS1 | 3.719 |
| C-H | N[CH]C1CCCCS1 + [H] | 3.926 |
| C-H | NC[C]1CCCCS1 + [H] | 4.032 |
| C-H | NCC1CCC[CH]S1 + [H] | 4.048 |
| C-H | NCC1[CH]CCCS1 + [H] | 4.255 |
| C-H | NCC1CC[CH]CS1 + [H] | 4.267 |
| C-H | NCC1C[CH]CCS1 + [H] | 4.296 |
| N-H | [NH]CC1CCCCS1 + [H] | 4.325 |

### COC(=O)C(C)(C)CCc1ccccc1

| bond | radicals formed | bond dissociation enthalpy (eV) |
| --- | --- | --- |
| C-C | [CH2]C(C)(C)C(=O)OC + [CH2]c1ccccc1 | 3.409 |
| C-C | COC(=O)[C](C)CCc1ccccc1 + [CH3] | 3.466 |
| C-C | COC(=O)[C](C)C + [CH2]Cc1ccccc1 | 3.498 |
| C-O | [CH3] + CC(C)(CCc1ccccc1)C([O])=O | 3.785 |
| C-H | COC(=O)C(C)(C)C[CH]c1ccccc1 + [H] | 3.864 |
| C-C | CO[C]=O + C[C](C)CCc1ccccc1 | 3.930 |
| C-H | COC(=O)C(C)(C)[CH]Cc1ccccc1 + [H] | 4.309 |
| C-H | [CH2]OC(=O)C(C)(C)CCc1ccccc1 + [H] | 4.321 |
| C-O | C[O] + CC(C)([C]=O)CCc1ccccc1 | 4.338 |
| C-H | [CH2]C(C)(CCc1ccccc1)C(=O)OC + [H] | 4.436 |
| C-C | [CH2]CC(C)(C)C(=O)OC + [c]1ccccc1 | 4.484 |
| C-H | COC(=O)C(C)(C)CCc1c[c]ccc1 + [H] | 4.874 |
| C-H | COC(=O)C(C)(C)CCc1[c]cccc1 + [H] | 4.874 |
| C-H | COC(=O)C(C)(C)CCc1cc[c]cc1 + [H] | 4.892 |

### O=S(=O)(Nc1cccc(Br)c1)C1CSc2cnc(CO)cc21

| bond | radicals formed | bond dissociation enthalpy (eV) |
| --- | --- | --- |
| C-S | O=[S](=O)Nc1cccc(Br)c1 + OCc1cc2c(cn1)SC[CH]2 | 2.738 |
| N-S | O=[S](=O)C1CSc2cnc(CO)cc21 + [NH]c1cccc(Br)c1 | 2.836 |
| C-H | O=S(=O)(Nc1cccc(Br)c1)C1CSc2cnc([CH]O)cc21 + [H] | 3.428 |
| C-Br | O=S(=O)(Nc1c[c]ccc1)C1CSc2cnc(CO)cc21 + [Br] | 3.603 |
| C-O | [CH2]c1cc2c(cn1)SCC2S(=O)(=O)Nc1cccc(Br)c1 + [OH] | 3.657 |
| C-H | O=S(=O)(Nc1cccc(Br)c1)[C]1CSc2cnc(CO)cc21 + [H] | 3.795 |
| C-H | O=S(=O)(Nc1cccc(Br)c1)C1[CH]Sc2cnc(CO)cc21 + [H] | 3.858 |
| N-H | O=S(=O)([N]c1cccc(Br)c1)C1CSc2cnc(CO)cc21 + [H] | 4.104 |
| C-C | O=S(=O)(Nc1cccc(Br)c1)C1CSc2cn[c]cc21 + [CH2]O | 4.324 |
| O-H | [O]Cc1cc2c(cn1)SCC2S(=O)(=O)Nc1cccc(Br)c1 + [H] | 4.621 |
| C-N | [NH]S(=O)(=O)C1CSc2cnc(CO)cc21 + Brc1c[c]ccc1 | 4.701 |
| C-H | O=S(=O)(Nc1cccc(Br)c1)C1CSc2[c]nc(CO)cc21 + [H] | 4.734 |
| C-H | O=S(=O)(Nc1c[c]cc(Br)c1)C1CSc2cnc(CO)cc21 + [H] | 4.898 |
| C-H | O=S(=O)(Nc1cccc(Br)c1)C1CSc2cnc(CO)[c]c21 + [H] | 4.958 |
| C-H | O=S(=O)(Nc1[c]c(Br)ccc1)C1CSc2cnc(CO)cc21 + [H] | 4.974 |
| C-H | O=S(=O)(Nc1[c]ccc(Br)c1)C1CSc2cnc(CO)cc21 + [H] | 4.987 |
| C-H | O=S(=O)(Nc1cc[c]c(Br)c1)C1CSc2cnc(CO)cc21 + [H] | 5.000 |

### CC=CC(=O)CS(C)(=O)=O

| bond | radicals formed | bond dissociation enthalpy (eV) |
| --- | --- | --- |
| C-S | [CH2]C(=O)C=CC + C[S](=O)=O | 2.828 |
| C-S | CC=CC(=O)C[S](=O)=O + [CH3] | 3.218 |
| C-H | [CH2]C=CC(=O)CS(C)(=O)=O + [H] | 3.676 |
| C-C | CC=C[C]=O + [CH2]S(C)(=O)=O | 3.694 |
| C-H | CC=CC(=O)[CH]S(C)(=O)=O + [H] | 4.277 |
| C-C | [CH]=CC + CS(=O)(=O)C[C]=O | 4.360 |
| C-C | [CH3] + [CH]=CC(=O)CS(C)(=O)=O | 4.475 |
| C-H | [CH2]S(=O)(=O)CC(=O)C=CC + [H] | 4.534 |
| C-H | C[C]=CC(=O)CS(C)(=O)=O + [H] | 4.658 |
| C-H | CC=[C]C(=O)CS(C)(=O)=O + [H] | 4.749 |